# Geometry, calculated (isolated molecules, Å, at the energy minimum)

23
C7H13OPS
S 1.49 -0.11 3.20
C -2.27 2.63 -1.00
H -1.68 0.88 -3.24
C -0.49 0.52 -0.64
H -1.12 2.47 -3.78
H 0.25 -3.34 0.97
H 0.03 1.15 -3.59
C -0.87 1.60 -3.18
H 2.62 -0.71 1.24
H 2.73 -2.76 2.69
C 1.71 -1.11 1.69
O 0.63 -0.99 0.78
H 0.51 -0.86 3.70
C 1.10 -3.54 1.61
H -2.54 3.52 -1.56
H -2.99 1.84 -1.23
H 1.31 0.94 0.39
P -0.55 2.13 -1.44
C 0.52 0.23 0.18
H -1.26 -0.23 -0.81
H 1.28 -4.56 1.92
H -2.31 2.86 0.06
C 1.89 -2.55 2.03

Structure: C=C[C@H](S)O/C=C/P(C)C

28
C7H15N4OP
C 3.17 0.59 -2.33
H -1.92 1.31 2.85
C 2.46 1.30 -0.11
H 2.82 0.47 0.51
C 1.00 -0.02 -1.51
H 3.25 2.04 -0.22
H -2.59 -0.50 0.66
O -0.81 -1.27 -1.25
N -3.83 1.04 2.47
H -2.07 1.18 0.42
H -0.90 -1.88 2.75
H 2.79 0.37 -3.32
H -4.05 1.57 1.63
H 3.80 1.48 -2.37
H 0.54 -2.40 1.84
N -2.48 0.58 2.43
H 3.78 -0.26 -1.99
C -0.43 -1.91 1.76
H -4.43 0.23 2.47
N 2.06 0.86 -1.43
C 0.09 -0.44 -0.56
H -0.91 -1.89 -3.22
N 0.69 -0.59 -2.74
H 1.62 1.76 0.40
P -0.21 -0.18 1.19
C -2.00 0.31 1.09
C -0.36 -1.29 -2.51
H -1.07 -2.48 1.08

Structure: CN(C)c1ncoc1[P@](C)CNN

18
C5H11ClO
Cl 2.18 0.62 2.65
H -0.10 -0.30 1.24
H -3.63 0.11 -0.60
H -0.41 -0.43 -1.80
C -0.56 -0.82 -0.79
H 1.65 2.22 1.03
H -0.07 -1.80 -0.75
H 1.69 0.74 -1.00
O -2.69 0.23 -0.75
C -2.04 -1.03 -0.58
H -2.23 -1.42 0.43
C 0.06 0.11 0.24
C 1.54 0.32 0.00
C 2.18 1.28 0.99
H 3.23 1.47 0.74
H -0.46 1.07 0.21
H 2.07 -0.63 0.03
H -2.43 -1.75 -1.30

Structure: OCCCCCCl